**Reaction enthalpies from bond strengths (computed, isolated molecules, 298.15 K, bond dissociation enthalpies in kcal/mol, ±0.5 kcal/mol)**

COC(=O)c1ncccc1O + ammonia (N) -> NC(=O)c1ncccc1O + methanol (CO)
Broken: C-O in COC(=O)c1ncccc1O 102.5, N-H in ammonia (N) 107.2
Formed: C-N in NC(=O)c1ncccc1O 108.6, O-H in methanol (CO) 104.7
ΔH = 209.7 - 213.3 = -3.6 kcal/mol